Calculated reaction thermochemistry (gas phase, 298.15 K, ±2 to 4 kJ/mol)

{"reaction": "SCC(Br)C(Br)c1cccs1 -> SCC=Cc1cccs1 + BrBr", "type": "reverse of the addition of bromine to the C=C bond", "reaction_enthalpy_kj_per_mol": 105, "gibbs_energy_of_reaction_kj_per_mol": 53}
{"reaction": "SCCC(Br)c1cccs1 -> SCC=Cc1cccs1 + Br", "type": "reverse of the addition of hydrogen bromide to the C=C bond", "reaction_enthalpy_kj_per_mol": 56, "gibbs_energy_of_reaction_kj_per_mol": 9}
{"reaction": "C=Cc1cccs1 + CCS -> SCC=Cc1cccs1 + C", "type": "reverse of the exchange of groups with methane", "reaction_enthalpy_kj_per_mol": -22, "gibbs_energy_of_reaction_kj_per_mol": -14}
{"reaction": "SCC1CC=CCC1c1cccs1 -> SCC=Cc1cccs1 + C=CC=C", "type": "reverse of the Diels-Alder reaction with 1,3-butadiene", "reaction_enthalpy_kj_per_mol": 157, "gibbs_energy_of_reaction_kj_per_mol": 92}
{"reaction": "CC + CC(C)(C)c1cccc(CCOC=O)c1 -> CC(=O)OCCc1cccc(C(C)(C)C)c1 + C", "type": "reverse of the exchange of groups with methane", "reaction_enthalpy_kj_per_mol": -42, "gibbs_energy_of_reaction_kj_per_mol": -38}
{"reaction": "CC(=O)OCCc1cccc(C(C)(C)C)c1[N+](=O)[O-] + O -> CC(=O)OCCc1cccc(C(C)(C)C)c1 + O[N+](=O)[O-]", "type": "reverse of the nitration of the aromatic ring with nitric acid", "reaction_enthalpy_kj_per_mol": 100, "gibbs_energy_of_reaction_kj_per_mol": 94}
{"reaction": "CC(=O)O + CC(C)(C)c1cccc(CCO)c1 -> CC(=O)OCCc1cccc(C(C)(C)C)c1 + O", "type": "reverse of the hydrolysis of the C(=O)-O bond", "reaction_enthalpy_kj_per_mol": -15, "gibbs_energy_of_reaction_kj_per_mol": -6}
{"reaction": "CC(=O)OCCc1cc(Cl)cc(C(C)(C)C)c1 + Cl -> CC(=O)OCCc1cccc(C(C)(C)C)c1 + ClCl", "type": "reverse of the chlorination of the aromatic ring", "reaction_enthalpy_kj_per_mol": 125, "gibbs_energy_of_reaction_kj_per_mol": 125}
{"reaction": "COC(=O)c1cc(C)cnc1Cl + Cl -> COC(=O)c1cncc(C)c1 + ClCl", "type": "reverse of the chlorination of the aromatic ring", "reaction_enthalpy_kj_per_mol": 107, "gibbs_energy_of_reaction_kj_per_mol": 105}
{"reaction": "COC(=O)c1cncc(CCl)c1 + Cl -> COC(=O)c1cncc(C)c1 + ClCl", "type": "reverse of the chlorination of a saturated carbon", "reaction_enthalpy_kj_per_mol": 109, "gibbs_energy_of_reaction_kj_per_mol": 105}
{"reaction": "COC(=O)c1cnc([N+](=O)[O-])c(C)c1 + O -> COC(=O)c1cncc(C)c1 + O[N+](=O)[O-]", "type": "reverse of the nitration of the aromatic ring with nitric acid", "reaction_enthalpy_kj_per_mol": 113, "gibbs_energy_of_reaction_kj_per_mol": 106}
{"reaction": "COC(=O)c1cnc(Cl)c(C)c1 + Cl -> COC(=O)c1cncc(C)c1 + ClCl", "type": "reverse of the chlorination of the aromatic ring", "reaction_enthalpy_kj_per_mol": 132, "gibbs_energy_of_reaction_kj_per_mol": 127}
{"reaction": "OCCC(O)Cc1ccc(Cl)cc1 + Cl -> OCCC(Cl)Cc1ccc(Cl)cc1 + O", "type": "reverse of the exchange of chlorine for hydroxyl", "reaction_enthalpy_kj_per_mol": -16, "gibbs_energy_of_reaction_kj_per_mol": -21}
{"reaction": "CCc1ccc(Cl)cc1 + OCCCCl -> OCCC(Cl)Cc1ccc(Cl)cc1 + C", "type": "reverse of the exchange of groups with methane", "reaction_enthalpy_kj_per_mol": -24, "gibbs_energy_of_reaction_kj_per_mol": -12}
{"reaction": "OCC=CCc1ccc(Cl)cc1 + Cl -> OCCC(Cl)Cc1ccc(Cl)cc1", "type": "reverse of the loss of hydrogen chloride", "reaction_enthalpy_kj_per_mol": -70, "gibbs_energy_of_reaction_kj_per_mol": -24}
{"reaction": "O=[N+]([O-])c1cc(Cl)ccc1CC(Cl)CCO + O -> OCCC(Cl)Cc1ccc(Cl)cc1 + O[N+](=O)[O-]", "type": "reverse of the nitration of the aromatic ring with nitric acid", "reaction_enthalpy_kj_per_mol": 115, "gibbs_energy_of_reaction_kj_per_mol": 104}
{"reaction": "CC(Cl)C(=O)CN + Cl -> CCC(=O)CN + ClCl", "type": "reverse of the chlorination of a saturated carbon", "reaction_enthalpy_kj_per_mol": 117, "gibbs_energy_of_reaction_kj_per_mol": 113}
{"reaction": "CCC(O)(O)CN -> CCC(=O)CN + O", "type": "reverse of the hydration of the carbonyl group", "reaction_enthalpy_kj_per_mol": 34, "gibbs_energy_of_reaction_kj_per_mol": -20}
{"reaction": "CCC + NCC=O -> CCC(=O)CN + C", "type": "reverse of the exchange of groups with methane", "reaction_enthalpy_kj_per_mol": -42, "gibbs_energy_of_reaction_kj_per_mol": -38}
{"reaction": "CCC(CN)=NC + O -> CCC(=O)CN + CN", "type": "reverse of the imine formation with methylamine", "reaction_enthalpy_kj_per_mol": -3, "gibbs_energy_of_reaction_kj_per_mol": -10}
{"reaction": "O=S(=O)(CCl)c1nc(O)cs1 + Cl -> CS(=O)(=O)c1nc(O)cs1 + ClCl", "type": "reverse of the chlorination of a saturated carbon", "reaction_enthalpy_kj_per_mol": 95, "gibbs_energy_of_reaction_kj_per_mol": 92}
{"reaction": "CS(=O)(=O)c1nc(O)c([N+](=O)[O-])s1 + O -> CS(=O)(=O)c1nc(O)cs1 + O[N+](=O)[O-]", "type": "reverse of the nitration of the aromatic ring with nitric acid", "reaction_enthalpy_kj_per_mol": 104, "gibbs_energy_of_reaction_kj_per_mol": 96}
{"reaction": "CS(=O)(=O)c1nc(O)c(Cl)s1 + Cl -> CS(=O)(=O)c1nc(O)cs1 + ClCl", "type": "reverse of the chlorination of the aromatic ring", "reaction_enthalpy_kj_per_mol": 96, "gibbs_energy_of_reaction_kj_per_mol": 94}